Geometry (calculated, isolated molecules, Å, at the energy minimum):

18
C4H9FN2O2
O -0.9155 2.1675 -0.4228
H -2.4454 -0.7823 2.0742
H 1.9043 -1.0698 0.0501
H -0.2154 -1.5140 1.2561
C -1.7168 -0.0724 1.6867
H 0.8396 -1.2862 -1.3401
C 0.2315 0.1984 0.0760
N -0.5271 1.0986 -0.8621
H 1.7384 0.6775 -2.2694
H 0.6674 0.8741 0.8065
H 3.0532 -0.0277 -1.6250
F -0.9875 0.4131 2.7638
H -1.3500 -1.2471 -0.0632
O -0.7435 0.6846 -1.9943
H -2.2354 0.7720 1.2350
C 1.3086 -0.5397 -0.6932
C -0.7747 -0.7471 0.7186
N 2.1683 0.4007 -1.3968

Structure: NC[C@H](CCF)[N+](=O)[O-]

24
C7H15NO
H -1.6849 0.0549 -2.3518
H 0.1902 1.2630 -1.2340
H 0.0600 1.8225 1.2591
H -2.0306 2.0100 -0.8336
H 0.8629 -0.7631 -2.0432
C -1.1828 0.0686 -0.1895
H -3.1547 1.0183 0.2008
H 0.6482 -1.3471 1.6440
N 0.9073 -1.8708 -0.2226
H -1.3275 -0.5831 0.6608
H 2.4139 -0.1025 1.4425
H 0.0083 -2.2692 -0.4645
H 2.1539 -0.3535 -0.9212
C 1.0995 -0.6263 -0.9838
C -2.2984 1.0336 -0.4555
H 1.6034 -2.5527 -0.4925
O 0.6504 -0.6758 2.3450
C 0.2404 0.5164 -0.4338
H 1.6140 1.9256 0.4462
C 1.4961 0.3397 1.8458
H -2.8119 -0.9481 -1.3326
H 1.7872 0.9595 2.6937
C -2.0907 -0.1456 -1.3700
C 0.8458 1.2260 0.7906

Structure: NC[C@H](CCO)C1CC1

22
C6H13NO2
C 0.9669 0.0376 1.5852
C 0.4153 -0.0763 0.1849
H -0.4914 1.8749 0.4812
H 1.9838 1.3185 3.0573
N -0.6089 1.3013 -1.5740
H 0.1882 1.8932 -1.7734
C -0.6361 0.9865 -0.1351
H 1.0044 2.2387 1.8129
H 0.7245 -2.1973 0.0988
H -0.1028 -0.4162 -2.4899
H 1.5642 -0.8157 1.8945
C 1.2222 1.2912 2.2888
H -0.8215 -1.7255 0.7970
O 0.0754 0.4951 2.6089
O -0.0068 -1.3795 -2.4477
H -1.0029 -2.8254 -1.4427
H -1.4282 1.8364 -1.8304
H 1.2556 0.0673 -0.5026
C -0.7995 -1.7602 -1.3421
H -1.6259 0.6023 0.1093
C -0.1129 -1.5040 -0.0075
H -1.7635 -1.2428 -1.3734

Structure: NC[C@H](CCO)[C@H]1CO1